Geometry, calculated (gas phase, Å, at the energy minimum)

25
C7H14NOPS
H 1.04 -0.08 1.73
P 0.43 1.45 -0.73
C -0.69 -1.29 2.19
H -2.25 1.60 0.98
H -1.28 -0.23 -0.24
H 3.58 -2.85 -0.31
C -0.57 0.34 0.37
H -0.56 2.99 -2.31
H -1.27 -2.08 1.70
H -0.16 -1.71 3.04
C -0.95 2.42 -1.47
S -1.80 0.03 2.75
N 2.21 -1.82 0.42
H 1.09 0.94 -2.99
C -1.34 1.17 1.40
H -1.36 3.12 -0.75
H 1.54 -0.38 -1.92
C 0.95 -1.68 0.36
C 0.75 0.33 -2.16
H -1.75 1.77 -1.84
H -0.15 -0.21 -2.46
O 2.63 -2.84 -0.44
H -0.72 1.97 1.80
C 0.28 -0.64 1.19
H 0.35 -2.32 -0.30

Structure: CP(C)[C@@H]1CSC[C@H]1/C=N/O

47
C16H24N3O2PS
C -0.37 5.02 1.91
H 1.13 3.10 0.08
H -1.40 5.19 1.58
S -2.55 2.53 -0.17
H 0.45 -2.79 1.17
C 0.18 2.67 0.42
C -0.87 -4.45 0.55
C -0.90 3.16 -0.55
C 0.96 0.68 -0.92
H -3.04 0.24 0.02
H -0.62 -5.33 1.15
C 0.40 -1.65 -1.54
H -0.65 2.88 -1.58
H 1.88 1.24 -1.09
C -1.01 -2.07 -3.28
H -2.39 -5.03 -0.96
O 2.82 -2.38 -0.64
H 0.30 0.85 -1.77
H -1.42 -1.73 -4.22
H -0.78 -5.68 -1.26
P -0.08 3.23 2.18
N 1.28 -0.74 -0.92
N -0.13 -1.26 -2.70
H -0.83 -0.67 0.65
C 0.33 -3.51 0.36
H 2.14 2.32 2.63
H -1.68 -3.92 1.06
C -0.94 -3.59 -1.65
H 0.32 5.45 1.18
H 1.03 0.85 1.18
H -0.97 4.24 -0.53
H -1.90 0.51 -1.29
C -1.00 0.41 0.69
C 1.70 3.32 2.66
H -1.30 0.65 1.71
C 2.50 -1.09 -0.40
H 3.69 -2.49 -0.24
H 2.27 3.97 1.99
C -2.13 0.77 -0.25
H 1.77 3.70 3.68
O 3.23 -0.33 0.19
N -1.46 -3.24 -2.82
H 1.26 -4.06 0.28
C 0.32 1.13 0.40
C -1.33 -4.81 -0.87
H -0.24 5.54 2.86
C 0.01 -2.85 -0.95

Structure: CP(C)[C@@H]1CSCC[C@H]1CN(C(=O)O)c1ncnc2c1CCC2